Conformers (computed, gas phase, atoms numbered as in the SMILES, hydrogens last, ±0.004 eV)

O=C(S)C(=O)C1CCC1:

conformer: shape, energy above the lowest (eV)
1: O1-C2-S3-H10 -179°; O1-C2-C4-O5 178°; C2-C4-C6-C7 -75°, 0.000
2: O1-C2-S3-H10 -180°; O1-C2-C4-O5 179°; C2-C4-C6-C7 -178°, 0.017
3: O1-C2-S3-H10 0°; O1-C2-C4-O5 179°; C2-C4-C6-C7 -77°, 0.031

CC(=O)OC(=O)CC(=O)C(=O)O:

1: C1-C2-O4-C5 -43°; C2-O4-C5-O6 -15°; O4-C5-C7-C8 -142°; C5-C7-C8-O9 -127°; C7-C8-C10-O11 2°; hydrogen bond O12-H···O9 2.06 Å, 0.000
2: C1-C2-O4-C5 -39°; C2-O4-C5-O6 -17°; O4-C5-C7-C8 -34°; C5-C7-C8-O9 130°; C7-C8-C10-O11 -1°; hydrogen bond O12-H···O9 2.05 Å, 0.003
3: C1-C2-O4-C5 -170°; C2-O4-C5-O6 -155°; O4-C5-C7-C8 150°; C5-C7-C8-O9 117°; C7-C8-C10-O11 -4°; hydrogen bond O12-H···O9 2.07 Å, 0.030
4: C1-C2-O4-C5 171°; C2-O4-C5-O6 156°; O4-C5-C7-C8 -154°; C5-C7-C8-O9 -116°; C7-C8-C10-O11 5°; hydrogen bond O12-H···O9 2.07 Å, 0.031
5: C1-C2-O4-C5 147°; C2-O4-C5-O6 -24°; O4-C5-C7-C8 163°; C5-C7-C8-O9 113°; C7-C8-C10-O11 -6°; hydrogen bond O12-H···O9 2.07 Å, 0.044

N#CC[C@H](O)[C@@H](O)[SiH3]:

1: C2-C3-C4-O5 -56°; C3-C4-O5-H12 59°; C3-C4-C6-O7 55°; C4-C6-O7-H14 62°, 0.000
2: C2-C3-C4-O5 74°; C3-C4-O5-H12 -96°; C3-C4-C6-O7 83°; C4-C6-O7-H14 -77°; hydrogen bond O5-H···O7 2.08 Å, 0.020
3: C2-C3-C4-O5 -57°; C3-C4-O5-H12 70°; C3-C4-C6-O7 176°; C4-C6-O7-H14 -47°; hydrogen bond O7-H···O5 2.19 Å, 0.021
4: C2-C3-C4-O5 -174°; C3-C4-O5-H12 -79°; C3-C4-C6-O7 61°; C4-C6-O7-H14 -180°; hydrogen bond O5-H···O7 2.28 Å, 0.031
5: C2-C3-C4-O5 71°; C3-C4-O5-H12 -168°; C3-C4-C6-O7 177°; C4-C6-O7-H14 -161°; hydrogen bond O5-H···O7 2.19 Å, 0.049

NCCC(=O)/C=C(\O)C(F)F:

1: H12-N1-C2-C3 -168°; N1-C2-C3-C4 -66°; C2-C3-C4-O5 -5°; C3-C4-C6-C7 180°; C6-C7-O8-H19 -1°; hydrogen bond O8-H···O5 1.68 Å, 0.000
2: H12-N1-C2-C3 60°; N1-C2-C3-C4 -66°; C2-C3-C4-O5 -4°; C3-C4-C6-C7 180°; C6-C7-O8-H19 1°; hydrogen bond O8-H···O5 1.68 Å, 0.036
3: H12-N1-C2-C3 174°; N1-C2-C3-C4 -177°; C2-C3-C4-O5 3°; C3-C4-C6-C7 -180°; C6-C7-O8-H19 -1°; hydrogen bond O8-H···O5 1.67 Å, 0.065
4: H12-N1-C2-C3 172°; N1-C2-C3-C4 67°; C2-C3-C4-O5 79°; C3-C4-C6-C7 177°; C6-C7-O8-H19 -1°; hydrogen bond O8-H···O5 1.65 Å, 0.071

COC[C@H](CCC#N)N=O:

1: C1-O2-C3-C4 174°; O2-C3-C4-C5 51°; C3-C4-C5-C6 169°; C4-C5-C6-C7 -62°; C3-C4-N9-O10 -23°, 0.000
2: C1-O2-C3-C4 -179°; O2-C3-C4-C5 -63°; C3-C4-C5-C6 175°; C4-C5-C6-C7 -178°; C3-C4-N9-O10 -126°, 0.035
3: C1-O2-C3-C4 -178°; O2-C3-C4-C5 -61°; C3-C4-C5-C6 176°; C4-C5-C6-C7 -63°; C3-C4-N9-O10 -121°, 0.037
4: C1-O2-C3-C4 84°; O2-C3-C4-C5 46°; C3-C4-C5-C6 159°; C4-C5-C6-C7 -59°; C3-C4-N9-O10 132°, 0.043
5: C1-O2-C3-C4 -180°; O2-C3-C4-C5 -49°; C3-C4-C5-C6 -50°; C4-C5-C6-C7 -176°; C3-C4-N9-O10 -98°, 0.052

N#CCNC(=O)C[N+](=O)[O-]:

1: C2-C3-N4-C5 -93°; C3-N4-C5-O6 -4°; N4-C5-C7-N8 31°; C5-C7-N8-O9 -64°; hydrogen bond N4-H···O9 2.05 Å, 0.000
2: C2-C3-N4-C5 -109°; C3-N4-C5-O6 -4°; N4-C5-C7-N8 -34°; C5-C7-N8-O9 61°; hydrogen bond N4-H···O9 2.02 Å, 0.017